Bonds broken and formed, computed (gas phase, 298.15 K, bond dissociation enthalpies in kJ/mol, ±2 kJ/mol):

C#CC1CCCC1S(C)(=O)=O + hydrogen sulfide, S → mercaptoacetylene, C#CS + methylsulfonylcyclopentane, CS(=O)(=O)C1CCCC1
Broken: C-C in C#CC1CCCC1S(C)(=O)=O 513, S-H in hydrogen sulfide, S 380
Formed: C-S in mercaptoacetylene, C#CS 450, C-H in methylsulfonylcyclopentane, CS(=O)(=O)C1CCCC1 407
ΔH = 893 - 857 = 36 kJ/mol

C=CC1CCCC1C#N + hydrogen chloride, Cl → C=CC1CCCC1(Cl)C#N + hydrogen, [H][H]
Broken: C-H in C=CC1CCCC1C#N 370, Cl-H in hydrogen chloride, Cl 431
Formed: C-Cl in C=CC1CCCC1(Cl)C#N 294, H-H in hydrogen, [H][H] 435
ΔH = 801 - 729 = 72 kJ/mol